Calculated bonds broken and formed (gas phase, 298.15 K, bond dissociation enthalpies in kcal/mol, ±0.5 kcal/mol)

NC(=O)CC(N)CC(=O)O + Br -> NC(=O)CC(N)Br + CC(=O)O; broken C-C in NC(=O)CC(N)CC(=O)O 81.1, Br-H in Br 87.2; formed C-Br in NC(=O)CC(N)Br 68.4, C-H in CC(=O)O 98.6; ΔH 168.3 - 167.0 = 1.3 kcal/mol

NC(CC(=O)O)C(=O)O + CCl -> CCC(=O)O + NC(Cl)C(=O)O; broken C-C in NC(CC(=O)O)C(=O)O 67.5, C-Cl in CCl 83.6; formed C-C in CCC(=O)O 86.7, C-Cl in NC(Cl)C(=O)O 65.5; ΔH 151.1 - 152.2 = -1.1 kcal/mol